# Enthalpies of homolysis of COC(=O)N1CCC(OC)CC1, calculated (isolated molecules, 298.15 K, from a machine-learned potential, ±0.5 kcal/mol)

| bond | radicals formed | enthalpy of homolysis (kcal/mol) |
| --- | --- | --- |
| C-H | COC(=O)N1C[CH]C(OC)CC1 + hydrogen atom ([H]) | 101.1 |
| C-H | [CH2]OC(=O)N1CCC(OC)CC1 + hydrogen atom ([H]) | 98.9 |
| C-O | methoxy radical (C[O]) + COC1CCN([C]=O)CC1 | 97.5 |
| C-N | CO[C]=O + COC1CC[N]CC1 | 97.4 |
| C-H | [CH2]OC1CCN(C(=O)OC)CC1 + hydrogen atom ([H]) | 95.5 |
| C-H | CO[C]1CCN(C(=O)OC)CC1 + hydrogen atom ([H]) | 95.3 |
| C-H | COC(=O)N1[CH]CC(OC)CC1 + hydrogen atom ([H]) | 94.6 |
| C-O | COC(=O)N1CC[CH]CC1 + methoxy radical (C[O]) | 86.4 |
| C-O | methyl radical ([CH3]) + COC1CCN(C([O])=O)CC1 | 84.7 |
| C-O | COC(=O)N1CCC([O])CC1 + methyl radical ([CH3]) | 84.0 |